Conformers (calculated, isolated molecules, atoms numbered as in the SMILES, hydrogens last, ±0.1 kcal/mol)

COC(=O)[C@H]1CCN(CC[C@H](CN(C)C)n2ccnc2)O1

| conformer | shape | energy above the lowest (kcal/mol) |
| --- | --- | --- |
| 1 | C1-O2-C3-O4 2°; O2-C3-C5-C6 -147°; C7-N8-C9-C10 -179°; N8-C9-C10-C11 -58°; C9-C10-C11-C12 -87° | 0.00 |
| 2 | C1-O2-C3-O4 4°; O2-C3-C5-C6 64°; C7-N8-C9-C10 78°; N8-C9-C10-C11 50°; C9-C10-C11-C12 43° | 0.06 |
| 3 | C1-O2-C3-O4 0°; O2-C3-C5-C6 65°; C7-N8-C9-C10 -173°; N8-C9-C10-C11 -45°; C9-C10-C11-C12 -56° | 1.38 |
| 4 | C1-O2-C3-O4 0°; O2-C3-C5-C6 57°; C7-N8-C9-C10 179°; N8-C9-C10-C11 177°; C9-C10-C11-C12 179° | 3.73 |
| 5 | C1-O2-C3-O4 -1°; O2-C3-C5-C6 -148°; C7-N8-C9-C10 74°; N8-C9-C10-C11 -180°; C9-C10-C11-C12 -175° | 4.02 |

COC(=O)[C@H]1CCN[C@](Oc2ccccc2CN)([N+](=O)[O-])C1

| conformer | shape | energy above the lowest (kcal/mol) |
| --- | --- | --- |
| 1 | C1-O2-C3-O4 0°; O2-C3-C5-C6 180°; N8-C9-O10-C11 -26°; C9-O10-C11-C12 -86°; C15-C16-C17-N18 -111°; C3 on C5 equatorial; O10 on C9 equatorial; N19 on C9 axial | 0.00 |
| 2 | C1-O2-C3-O4 -1°; O2-C3-C5-C6 162°; N8-C9-O10-C11 -74°; C9-O10-C11-C12 -93°; C15-C16-C17-N18 80°; C3 on C5 equatorial; O10 on C9 equatorial; N19 on C9 axial; hydrogen bond N8-H···N18 2.05 Å | 0.12 |
| 3 | C1-O2-C3-O4 1°; O2-C3-C5-C6 -127°; N8-C9-O10-C11 -33°; C9-O10-C11-C12 -85°; C15-C16-C17-N18 -110°; C3 on C5 equatorial; O10 on C9 equatorial; N19 on C9 axial | 0.44 |
| 4 | C1-O2-C3-O4 0°; O2-C3-C5-C6 70°; N8-C9-O10-C11 91°; C9-O10-C11-C12 -68°; C15-C16-C17-N18 16°; C3 on C5 equatorial; O10 on C9 equatorial; N19 on C9 axial | 1.05 |
| 5 | C1-O2-C3-O4 0°; O2-C3-C5-C6 -97°; N8-C9-O10-C11 144°; C9-O10-C11-C12 72°; C15-C16-C17-N18 -116°; C3 on C5 equatorial; O10 on C9 equatorial; N19 on C9 axial | 1.15 |

COC(=O)[C@H]1CCN[C@H](S(N)(=O)=O)C1

| conformer | shape | energy above the lowest (kcal/mol) |
| --- | --- | --- |
| 1 | C1-O2-C3-O4 0°; O2-C3-C5-C6 60°; N8-C9-S10-N11 163°; C9-S10-N11-H25 -112°; C3 on C5 equatorial; S10 on C9 axial | 0.00 |
| 2 | C1-O2-C3-O4 0°; O2-C3-C5-C6 71°; N8-C9-S10-N11 55°; C9-S10-N11-H25 -124°; C3 on C5 equatorial; S10 on C9 axial | 0.24 |
| 3 | C1-O2-C3-O4 0°; O2-C3-C5-C6 177°; N8-C9-S10-N11 164°; C9-S10-N11-H25 121°; C3 on C5 equatorial; S10 on C9 axial | 0.43 |
| 4 | C1-O2-C3-O4 0°; O2-C3-C5-C6 177°; N8-C9-S10-N11 54°; C9-S10-N11-H25 -122°; C3 on C5 equatorial; S10 on C9 axial | 0.64 |

COC(=O)[C@H]1CCN[C@@H](S(N)(=O)=O)C1

| conformer | shape | energy above the lowest (kcal/mol) |
| --- | --- | --- |
| 1 | C1-O2-C3-O4 1°; O2-C3-C5-C6 74°; N8-C9-S10-N11 68°; C9-S10-N11-H25 -103°; C3 on C5 equatorial; S10 on C9 equatorial | 0.00 |
| 2 | C1-O2-C3-O4 0°; O2-C3-C5-C6 -71°; N8-C9-S10-N11 67°; C9-S10-N11-H25 129°; C3 on C5 equatorial; S10 on C9 equatorial | 0.84 |
| 3 | C1-O2-C3-O4 1°; O2-C3-C5-C6 77°; N8-C9-S10-N11 -66°; C9-S10-N11-H25 95°; C3 on C5 equatorial; S10 on C9 equatorial | 1.07 |
| 4 | C1-O2-C3-O4 -1°; O2-C3-C5-C6 178°; N8-C9-S10-N11 -50°; C9-S10-N11-H25 117°; C3 on C5 equatorial; S10 on C9 equatorial | 1.78 |
| 5 | C1-O2-C3-O4 0°; O2-C3-C5-C6 -122°; N8-C9-S10-N11 -50°; C9-S10-N11-H25 117°; C3 on C5 equatorial; S10 on C9 equatorial | 2.42 |

COC(=O)[C@H]1CCN[C@@H]1C(=O)OC

| conformer | shape | energy above the lowest (kcal/mol) |
| --- | --- | --- |
| 1 | C1-O2-C3-O4 1°; O2-C3-C5-C6 67°; N8-C9-C10-O11 4°; C9-C10-O12-C13 -178° | 0.00 |
| 2 | C1-O2-C3-O4 -2°; O2-C3-C5-C6 166°; N8-C9-C10-O11 -30°; C9-C10-O12-C13 176°; hydrogen bond N8-H···O11 2.27 Å | 0.38 |
| 3 | C1-O2-C3-O4 1°; O2-C3-C5-C6 -68°; N8-C9-C10-O11 -9°; C9-C10-O12-C13 178°; hydrogen bond N8-H···O11 2.26 Å | 0.63 |
| 4 | C1-O2-C3-O4 0°; O2-C3-C5-C6 -170°; N8-C9-C10-O11 11°; C9-C10-O12-C13 -177° | 0.97 |
| 5 | C1-O2-C3-O4 0°; O2-C3-C5-C6 84°; N8-C9-C10-O11 -131°; C9-C10-O12-C13 179° | 1.30 |

COC(=O)[C@@H]1CCN[C@@H]1C(=O)OC

| conformer | shape | energy above the lowest (kcal/mol) |
| --- | --- | --- |
| 1 | C1-O2-C3-O4 2°; O2-C3-C5-C6 -130°; N8-C9-C10-O11 -1°; C9-C10-O12-C13 176° | 0.00 |
| 2 | C1-O2-C3-O4 -2°; O2-C3-C5-C6 57°; N8-C9-C10-O11 1°; C9-C10-O12-C13 180° | 0.50 |
| 3 | C1-O2-C3-O4 4°; O2-C3-C5-C6 161°; N8-C9-C10-O11 -91°; C9-C10-O12-C13 -176° | 0.75 |
| 4 | C1-O2-C3-O4 3°; O2-C3-C5-C6 -130°; N8-C9-C10-O11 168°; C9-C10-O12-C13 -174° | 0.92 |
| 5 | C1-O2-C3-O4 -1°; O2-C3-C5-C6 -33°; N8-C9-C10-O11 -84°; C9-C10-O12-C13 -178° | 0.96 |